Acidities of O=C(O)Nc1ncc(O)c(NC(=O)c2ccc(F)c3sncc23)n1 (calculated, gas phase, 298.15 K, machine-learned potential, ±0.8 kcal/mol):

ion formed: atom | deprotonation enthalpy (kcal/mol)
O=C(O)Nc1ncc(O)c([N-]C(=O)c2ccc(F)c3sncc23)n1: N | 311.4
O=C(O)Nc1ncc([O-])c(NC(=O)c2ccc(F)c3sncc23)n1: O | 328.1
O=C([O-])Nc1ncc(O)c(NC(=O)c2ccc(F)c3sncc23)n1: O | 335.8
O=C(O)[N-]c1ncc(O)c(NC(=O)c2ccc(F)c3sncc23)n1: N | 340.3